Tautomers, calculated (gas phase, 298.15 K, ±0.4 kcal/mol)

tautomer A         tautomer B         ΔH (A to B) (kcal/mol)  ΔG (A to B) (kcal/mol)  B at equilibrium (%)
CC(CC#N)C(=O)O     CC(CC#N)=C(O)O     24.8                    23.9                    <1
CC(CC(=O)O)C(=O)O  CC(C=C(O)O)C(=O)O  22.6                    23.3                    <1
CC(CC(=O)O)C(=O)O  CC(CC(=O)O)=C(O)O  22.1                    22.4                    <1
CC(CC(=O)O)C(=O)O  CC(C=C(O)O)=C(O)O  45.1                    44.7                    <1
CC(CCl)C(=O)O      CC(CCl)=C(O)O      22.7                    22.6                    <1